## Conformers (calculated, gas phase, atoms numbered as in the SMILES, hydrogens last, ±0.4 kJ/mol)

### O=S(=O)(Nc1cncnn1)c1cnccn1

conformer	shape	energy above the lowest (kJ/mol)
1	O1-S2-N4-C5 179°; S2-N4-C5-C6 45°; O1-S2-C11-C12 9°	0.0
2	O1-S2-N4-C5 49°; S2-N4-C5-C6 -54°; O1-S2-C11-C12 14°	0.6
3	O1-S2-N4-C5 48°; S2-N4-C5-C6 -51°; O1-S2-C11-C12 17°	0.7
4	O1-S2-N4-C5 178°; S2-N4-C5-C6 58°; O1-S2-C11-C12 121°	0.7
5	O1-S2-N4-C5 -25°; S2-N4-C5-C6 -14°; O1-S2-C11-C12 -124°	1.7

### CC(C)(C)/C=C\C=C\C(N)=O

conformer	shape	energy above the lowest (kJ/mol)
1	C1-C2-C5-C6 -180°; C5-C6-C7-C8 180°; C7-C8-C9-N10 -180°; C8-C9-N10-H25 178°	0.0
2	C1-C2-C5-C6 120°; C5-C6-C7-C8 -179°; C7-C8-C9-N10 180°; C8-C9-N10-H25 -9°	1.4
3	C1-C2-C5-C6 180°; C5-C6-C7-C8 -179°; C7-C8-C9-N10 21°; C8-C9-N10-H25 172°	7.1
4	C1-C2-C5-C6 0°; C5-C6-C7-C8 179°; C7-C8-C9-N10 -20°; C8-C9-N10-H25 -171°	8.0

### CCSc1nc(Cl)co1

conformer	shape	energy above the lowest (kJ/mol)
1	C1-C2-S3-C4 77°; C2-S3-C4-N5 7°	0.0
2	C1-C2-S3-C4 180°; C2-S3-C4-N5 0°	2.6
3	C1-C2-S3-C4 72°; C2-S3-C4-N5 -169°	8.3
4	C1-C2-S3-C4 180°; C2-S3-C4-N5 180°	10.3

15
CCSc1nc(Cl)co1 conformer 1, 0.0 kJ/mol
C 0.9416 0.8648 1.9572
C 0.1891 -0.4514 1.9055
S -1.4270 -0.3252 1.0977
C -0.8901 -0.2804 -0.5491
N 0.3050 -0.4430 -1.0249
C 0.1206 -0.3254 -2.3906
Cl 1.4184 -0.4666 -3.4813
C -1.1768 -0.0976 -2.6741
O -1.8487 -0.0628 -1.4763
H 1.1488 1.2267 0.9532
H 1.8921 0.7256 2.4717
H 0.3667 1.6182 2.4920
H 0.7544 -1.2212 1.3857
H -0.0504 -0.8140 2.9042
H -1.7436 0.0524 -3.5709

15
CCSc1nc(Cl)co1 conformer 2, 2.6 kJ/mol
C 2.8335 -0.9661 0.4667
C 1.4014 -0.4689 0.5584
S 0.7628 -0.2566 -1.1232
C -0.8309 0.2839 -0.7154
N -1.3535 0.4590 0.4581
C -2.6354 0.8925 0.1704
Cl -3.7485 1.2634 1.4021
C -2.8242 0.9585 -1.1622
O -1.6495 0.5629 -1.7541
H 3.2370 -1.0985 1.4685
H 2.8864 -1.9231 -0.0497
H 3.4651 -0.2545 -0.0625
H 0.7585 -1.1756 1.0767
H 1.3358 0.4889 1.0680
H -3.6385 1.2343 -1.8017

15
CCSc1nc(Cl)co1 conformer 3, 8.3 kJ/mol
C 0.4406 -2.2039 0.3570
C 1.2664 -1.1130 1.0143
S 1.8648 0.1500 -0.1373
C 0.3900 0.9978 -0.4784
N 0.2322 1.8741 -1.4197
C -1.0704 2.2976 -1.2477
Cl -1.7710 3.4695 -2.2615
C -1.6459 1.6505 -0.2145
O -0.6985 0.7982 0.3022
H 0.1443 -2.9431 1.1012
H -0.4616 -1.7924 -0.0897
H 1.0131 -2.7050 -0.4206
H 0.7250 -0.6187 1.8171
H 2.1864 -1.5172 1.4355
H -2.6155 1.6556 0.2420

15
CCSc1nc(Cl)co1 conformer 4, 10.3 kJ/mol
C 1.2882 -2.6651 -0.5733
C 0.3733 -1.4675 -0.3784
S 1.3847 -0.0946 0.2362
C 0.1800 1.1432 0.3866
N 0.3927 2.3505 0.8053
C -0.8564 2.9347 0.7414
Cl -1.1103 4.5535 1.1970
C -1.7693 2.0529 0.2872
O -1.1032 0.8730 0.0498
H 2.0744 -2.4446 -1.2933
H 0.7118 -3.5094 -0.9461
H 1.7551 -2.9588 0.3652
H -0.0917 -1.1687 -1.3144
H -0.4073 -1.6802 0.3477
H -2.8220 2.0811 0.0890